Enthalpies of isomers of C10H12O (computed, isolated molecules, 298.15 K, machine-learned potential, ±0.2 kcal/mol)

isomer	relative enthalpy (kcal/mol)
C#C[C@H]1C[C@@H]1/C=C\CC(C)=O	0.9
C#C[C@H]1C[C@H]1/C=C/CC(C)=O	0.0
C#C[C@H]1C[C@H]1/C=C\CC(C)=O	0.5
C#C[C@H]1C[C@@H]1/C=C/CC(C)=O	0.8